Calculated conformers (gas phase, atoms numbered as in the SMILES, hydrogens last, from a machine-learned potential, ±0.4 kJ/mol):

**NN/C(=N/O)c1nnsn1**

conformer,shape,ΔE (kJ/mol)
1,H11-N1-N2-C3 -83°; N1-N2-C3-N4 13°; C3-N4-O5-H14 178°; N2-C3-C6-N7 31°,0.0
2,H11-N1-N2-C3 -28°; N1-N2-C3-N4 -13°; C3-N4-O5-H14 179°; N2-C3-C6-N7 132°,2.6
3,H11-N1-N2-C3 29°; N1-N2-C3-N4 14°; C3-N4-O5-H14 -3°; N2-C3-C6-N7 12°; hydrogen bond O5-H···N10 1.86 Å,4.4
4,H11-N1-N2-C3 -148°; N1-N2-C3-N4 -136°; C3-N4-O5-H14 179°; N2-C3-C6-N7 53°,12.4

**NNC(=O)/C(=N\O)c1cnncn1**

conformer,shape,ΔE (kJ/mol)
1,H14-N1-N2-C3 81°; N1-N2-C3-O4 -9°; N2-C3-C5-N6 -65°; C5-N6-O7-H17 -178°; C3-C5-C8-C9 154°,0.0
2,H14-N1-N2-C3 63°; N1-N2-C3-O4 178°; N2-C3-C5-N6 77°; C5-N6-O7-H17 177°; C3-C5-C8-C9 -151°,7.1
3,H14-N1-N2-C3 31°; N1-N2-C3-O4 10°; N2-C3-C5-N6 60°; C5-N6-O7-H17 177°; C3-C5-C8-C9 -6°,8.2
4,H14-N1-N2-C3 82°; N1-N2-C3-O4 -10°; N2-C3-C5-N6 -60°; C5-N6-O7-H17 -177°; C3-C5-C8-C9 -1°,8.4

**NNC(=O)c1cc(F)cc(S(=O)(=O)N(C=O)c2nnn[nH]2)c1**

conformer,shape,ΔE (kJ/mol)
1,H23-N1-N2-C3 84°; N1-N2-C3-O4 -6°; N2-C3-C5-C6 -156°; C9-C10-S11-O12 -160°; C10-S11-N14-C15 -113°; hydrogen bond N21-H···O16 2.04 Å,0.0
2,H23-N1-N2-C3 28°; N1-N2-C3-O4 8°; N2-C3-C5-C6 -23°; C9-C10-S11-O12 13°; C10-S11-N14-C15 -113°; hydrogen bond N21-H···O16 2.06 Å,7.8
3,H23-N1-N2-C3 28°; N1-N2-C3-O4 8°; N2-C3-C5-C6 -22°; C9-C10-S11-O12 -148°; C10-S11-N14-C15 114°; hydrogen bond N21-H···O16 2.06 Å,8.5
4,H23-N1-N2-C3 -85°; N1-N2-C3-O4 8°; N2-C3-C5-C6 -29°; C9-C10-S11-O12 -32°; C10-S11-N14-C15 -116°; hydrogen bond N21-H···O16 2.06 Å,11.9
5,H23-N1-N2-C3 -26°; N1-N2-C3-O4 -8°; N2-C3-C5-C6 21°; C9-C10-S11-O12 -31°; C10-S11-N14-C15 -114°; hydrogen bond N21-H···O16 2.07 Å,14.9